Distorted molecules: computed positions (Å), relaxed positions (Å), forces (eV/Å, ±0.009) and work on the way back, half of force times distance (eV); atoms in the order of the SMILES, hydrogens last

C=CC/C=C/C=C\C=C\COC

Positions:
C1 5.605 0.665 1.634
C2 4.458 0.696 0.872
C3 3.358 -0.344 1.163
C4 2.100 0.345 1.601
C5 0.958 0.357 0.897
C6 -0.233 1.052 1.342
C7 -1.417 1.102 0.695
C8 -1.729 0.463 -0.567
C9 -2.928 0.555 -1.163
C10 -3.261 -0.090 -2.469
O11 -4.358 -0.981 -2.374
C12 -4.040 -2.143 -1.640
H13 6.371 1.400 1.436
H14 5.793 -0.051 2.423
H15 4.306 1.372 0.153
H16 3.158 -0.900 0.246
H17 3.674 -1.064 1.922
H18 2.145 0.884 2.542
H19 0.925 -0.179 -0.045
H20 -0.148 1.577 2.286
H21 -2.222 1.666 1.151
H22 -0.955 -0.117 -1.058
H23 -3.723 1.119 -0.687
H24 -2.381 -0.615 -2.861
H25 -3.565 0.661 -3.198
H26 -4.923 -2.776 -1.650
H27 -3.206 -2.681 -2.104
H28 -3.773 -1.910 -0.607

Relaxed positions:
C1 5.605 0.665 1.634
C2 4.471 0.637 0.934
C3 3.358 -0.344 1.163
C4 2.100 0.345 1.601
C5 0.958 0.357 0.897
C6 -0.233 1.052 1.342
C7 -1.417 1.102 0.695
C8 -1.729 0.463 -0.567
C9 -2.928 0.555 -1.163
C10 -3.261 -0.090 -2.469
O11 -4.358 -0.981 -2.374
C12 -4.040 -2.143 -1.640
H13 6.371 1.400 1.436
H14 5.793 -0.051 2.423
H15 4.306 1.372 0.153
H16 3.158 -0.900 0.246
H17 3.674 -1.064 1.922
H18 2.145 0.884 2.542
H19 0.925 -0.179 -0.045
H20 -0.148 1.577 2.286
H21 -2.222 1.666 1.151
H22 -0.955 -0.117 -1.058
H23 -3.723 1.119 -0.687
H24 -2.381 -0.615 -2.861
H25 -3.565 0.661 -3.198
H26 -4.923 -2.776 -1.650
H27 -3.206 -2.681 -2.104
H28 -3.773 -1.910 -0.607

Forces:
C1 -1.508 0.702 -1.608
C2 1.860 -4.035 4.907
C3 0.158 0.793 -0.590
C4 0.001 -0.097 -0.025
C5 -0.027 0.016 0.021
C6 -0.019 0.004 -0.027
C7 0.005 0.020 0.038
C8 -0.014 -0.021 -0.044
C9 0.019 0.003 0.018
C10 0.015 -0.007 -0.011
O11 -0.010 0.002 -0.007
C12 0.001 -0.008 -0.003
H13 0.150 0.003 0.095
H14 -0.216 -0.039 -0.108
H15 -0.534 2.495 -2.631
H16 -0.075 -0.070 0.005
H17 0.209 0.213 -0.067
H18 -0.001 0.014 0.015
H19 0.001 -0.008 0.001
H20 0.003 0.001 0.002
H21 0.001 -0.001 -0.001
H22 -0.006 0.005 0.004
H23 -0.004 0.003 0.004
H24 -0.004 0.006 0.003
H25 -0.002 -0.001 0.000
H26 0.000 0.002 0.002
H27 -0.002 0.003 0.003
H28 0.001 -0.003 0.004

Work:
C1 0.000
C2 0.283
C3 0.000
C4 0.000
C5 0.000
C6 0.000
C7 0.000
C8 0.000
C9 0.000
C10 0.000
O11 0.000
C12 0.000
H13 0.000
H14 0.000
H15 0.000
H16 0.000
H17 0.000
H18 0.000
H19 0.000
H20 0.000
H21 0.000
H22 0.000
H23 0.000
H24 0.000
H25 0.000
H26 0.000
H27 0.000
H28 0.000

Sum of the work: 0.283 eV. Energy above the relaxed shape: 0.270 eV

O=C[C@@H]1CC(=O)N([N+](=O)[O-])C1

Positions:
O1 1.329 -1.624 1.959
C2 0.514 -0.676 1.973
C3 -0.629 -0.665 0.810
C4 -0.452 -1.519 -0.405
C5 0.425 -0.506 -1.260
O6 0.953 -0.974 -2.324
N7 0.424 0.652 -0.691
N8 0.585 1.870 -1.401
O9 1.490 1.814 -2.309
O10 0.141 2.837 -1.120
C11 -0.631 0.749 0.424
H12 0.610 -0.087 2.824
H13 -1.594 -0.819 1.328
H14 0.177 -2.268 -0.184
H15 -1.391 -1.965 -0.858
H16 -1.691 1.108 0.123
H17 -0.298 1.545 1.047

Relaxed positions:
O1 1.352 -1.604 1.896
C2 0.487 -0.771 1.947
C3 -0.604 -0.606 0.907
C4 -0.357 -1.462 -0.328
C5 0.385 -0.562 -1.298
O6 0.868 -0.856 -2.348
N7 0.354 0.731 -0.709
N8 0.639 1.890 -1.439
O9 1.461 1.801 -2.317
O10 0.031 2.887 -1.082
C11 -0.606 0.835 0.383
H12 0.440 -0.052 2.785
H13 -1.553 -0.824 1.400
H14 0.241 -2.345 -0.119
H15 -1.285 -1.767 -0.811
H16 -1.585 1.142 0.016
H17 -0.267 1.563 1.117

Forces:
O1 -1.428 2.079 -0.161
C2 1.047 -6.190 -3.062
C3 -0.739 0.544 4.742
C4 -0.804 3.310 -0.628
C5 0.176 -8.018 -6.092
O6 -1.308 2.541 3.408
N7 -2.538 5.116 2.591
N8 9.089 -7.187 -6.173
O9 -1.676 -1.241 1.331
O10 -6.117 8.006 4.313
C11 -1.140 1.561 -3.092
H12 -0.684 2.135 1.185
H13 0.526 -0.316 0.053
H14 2.205 -2.971 0.692
H15 1.161 1.168 0.251
H16 1.785 -0.566 -0.499
H17 0.444 0.027 1.140

Work:
O1 0.009
C2 0.320
C3 0.237
C4 0.032
C5 0.337
O6 0.165
N7 0.268
N8 0.291
O9 0.027
O10 0.619
C11 0.116
H12 0.072
H13 0.013
H14 0.207
H15 0.183
H16 0.112
H17 0.047

Sum of the work: 3.055 eV. Energy above the relaxed shape: 3.001 eV

O=C(Cc1cccs1)[C@@H](O)[SiH3]

Positions:
O1 -1.611 -2.283 -0.830
C2 -0.948 -1.201 -0.619
C3 -1.399 -0.489 0.542
C4 -0.311 0.146 1.434
C5 0.259 1.343 1.521
C6 1.461 1.334 2.268
C7 1.732 0.250 2.853
S8 0.602 -1.035 2.347
C9 0.111 -0.867 -1.455
O10 0.438 -1.819 -2.355
Si11 -0.316 0.728 -2.466
H12 -2.159 -0.915 1.133
H13 -1.887 0.484 0.114
H14 -0.141 2.132 0.941
H15 1.983 2.331 2.516
H16 2.561 -0.109 3.576
H17 0.971 -0.623 -0.851
H18 -0.266 -2.496 -2.290
H19 -0.544 1.889 -1.672
H20 0.758 1.048 -3.393
H21 -1.569 0.407 -3.324

Relaxed positions:
O1 -1.569 -2.329 -0.817
C2 -0.994 -1.284 -0.589
C3 -1.398 -0.388 0.568
C4 -0.239 0.078 1.393
C5 0.305 1.331 1.459
C6 1.441 1.399 2.314
C7 1.737 0.193 2.879
S8 0.641 -1.024 2.380
C9 0.125 -0.845 -1.490
O10 0.434 -1.859 -2.427
Si11 -0.330 0.694 -2.509
H12 -2.125 -0.942 1.160
H13 -1.901 0.491 0.158
H14 -0.096 2.172 0.913
H15 2.006 2.299 2.501
H16 2.532 -0.044 3.564
H17 0.997 -0.621 -0.868
H18 -0.226 -2.552 -2.272
H19 -0.567 1.861 -1.632
H20 0.787 0.979 -3.422
H21 -1.561 0.394 -3.263

Forces:
O1 1.877 2.415 -0.367
C2 -4.275 -5.884 1.073
C3 0.304 6.246 0.770
C4 -0.423 -3.544 -0.291
C5 -0.073 0.471 -0.959
C6 -0.113 7.793 -0.797
C7 2.280 -7.400 3.377
S8 0.475 1.003 0.459
C9 1.703 2.781 -0.841
O10 -0.013 -1.923 -1.498
Si11 -1.012 -1.033 -1.343
H12 -0.649 -1.161 0.276
H13 0.362 -1.423 0.509
H14 -0.043 0.987 -0.226
H15 -0.651 -1.781 -0.591
H16 -1.512 1.112 -1.438
H17 0.456 0.296 0.437
H18 0.270 0.202 0.004
H19 -0.255 0.750 0.757
H20 0.395 -0.108 -0.107
H21 0.895 0.199 0.799

Work:
O1 -0.019
C2 0.359
C3 0.326
C4 0.111
C5 0.025
C6 0.236
C7 0.261
S8 0.022
C9 0.057
O10 0.092
Si11 0.054
H12 0.008
H13 0.004
H14 0.022
H15 0.025
H16 0.067
H17 0.003
H18 0.000
H19 0.008
H20 0.011
H21 0.027

Sum of the work: 1.698 eV. Energy above the relaxed shape: 1.671 eV

F[C@@H](Cl)C1CC1

Positions:
F1 -0.701 0.610 -2.236
C2 -0.948 0.215 -0.926
Cl3 -2.369 -0.876 -0.941
C4 0.002 -0.419 -0.330
C5 0.376 -0.367 1.247
C6 1.252 0.399 0.278
H7 -1.163 1.155 -0.376
H8 0.404 -1.343 -0.868
H9 0.605 -1.239 1.821
H10 -0.605 0.180 1.802
H11 0.856 1.503 0.297
H12 2.160 0.002 0.185

Relaxed positions:
F1 -0.718 0.584 -2.209
C2 -1.016 0.246 -0.919
Cl3 -2.458 -0.798 -0.949
C4 0.133 -0.441 -0.279
C5 0.268 -0.351 1.211
C6 1.207 0.418 0.327
H7 -1.303 1.154 -0.391
H8 0.426 -1.361 -0.763
H9 0.642 -1.220 1.727
H10 -0.487 0.206 1.745
H11 1.078 1.489 0.269
H12 2.225 0.076 0.235

Forces:
F1 0.086 -0.434 0.417
C2 -6.891 5.315 -3.017
Cl3 -0.610 0.345 -0.276
C4 11.540 -6.422 4.888
C5 -4.757 2.213 -0.955
C6 -7.317 2.482 1.228
H7 -0.643 -0.489 -0.407
H8 -0.821 1.157 0.921
H9 0.519 -0.559 -0.386
H10 3.129 -1.039 -1.370
H11 2.170 -1.917 -0.184
H12 3.596 -0.653 -0.858

Work:
F1 0.011
C2 0.306
Cl3 0.042
C4 0.951
C5 0.292
C6 0.218
H7 0.048
H8 0.029
H9 0.022
H10 0.210
H11 0.257
H12 0.071

Sum of the work: 2.458 eV. Energy above the relaxed shape: 2.380 eV

O=C/C=C/[C@@H]1C[C@H]1[SiH3]

Positions:
O1 -2.765 -1.662 2.937
C2 -1.768 -1.051 2.774
C3 -1.306 -0.559 1.461
C4 -0.127 0.131 1.400
C5 0.471 0.632 0.145
C6 -0.369 1.165 -0.937
C7 0.352 -0.120 -1.177
Si8 1.857 -0.159 -2.292
H9 -1.157 -0.698 3.630
H10 -1.913 -0.841 0.601
H11 0.399 0.341 2.333
H12 1.383 1.178 0.291
H13 -1.428 1.134 -0.766
H14 -0.028 2.053 -1.525
H15 -0.248 -1.044 -1.037
H16 2.535 1.103 -2.174
H17 1.398 -0.413 -3.682
H18 2.754 -1.254 -1.845

Relaxed positions:
O1 -2.795 -1.651 2.923
C2 -1.775 -1.017 2.759
C3 -1.282 -0.566 1.458
C4 -0.143 0.137 1.381
C5 0.479 0.665 0.155
C6 -0.389 1.169 -0.969
C7 0.360 -0.119 -1.149
Si8 1.827 -0.185 -2.279
H9 -1.139 -0.738 3.619
H10 -1.877 -0.827 0.592
H11 0.380 0.344 2.310
H12 1.409 1.194 0.308
H13 -1.455 1.115 -0.810
H14 -0.047 2.043 -1.504
H15 -0.241 -1.016 -1.057
H16 2.521 1.115 -2.173
H17 1.411 -0.400 -3.679
H18 2.752 -1.264 -1.884

Forces:
O1 -2.074 -1.587 0.428
C2 1.732 2.051 -0.567
C3 1.198 0.167 0.358
C4 -1.276 -0.678 -0.423
C5 0.802 0.286 0.844
C6 -0.409 1.188 -1.411
C7 -0.079 -0.996 0.333
Si8 -0.895 -1.094 0.171
H9 0.141 -0.217 -0.017
H10 0.226 0.175 0.114
H11 -0.120 -0.103 -0.251
H12 0.385 0.026 0.100
H13 -0.292 -0.035 -0.066
H14 -0.292 -0.798 0.778
H15 0.442 0.698 -0.376
H16 0.325 0.694 0.007
H17 0.216 0.090 0.113
H18 -0.030 0.136 -0.135

Work:
O1 0.019
C2 0.033
C3 0.013
C4 0.012
C5 0.012
C6 0.029
C7 0.004
Si8 0.029
H9 0.006
H10 0.005
H11 0.004
H12 0.006
H13 0.006
H14 0.015
H15 0.015
H16 0.002
H17 0.002
H18 0.002

Sum of the work: 0.214 eV. Energy above the relaxed shape: 0.211 eV

C[Si](C)(C)NC(=O)NC(F)F

Positions:
C1 1.885 0.011 1.584
Si2 0.609 0.930 0.776
C3 -0.830 1.425 1.836
C4 1.553 2.422 0.184
N5 0.029 0.200 -0.725
C6 -0.720 -0.937 -0.724
O7 -1.037 -1.514 0.302
N8 -1.125 -1.388 -1.973
C9 -1.738 -2.643 -2.099
F10 -0.858 -3.582 -2.545
F11 -2.708 -2.583 -3.042
H12 2.099 0.180 2.584
H13 2.580 -0.533 1.043
H14 1.179 -1.172 1.911
H15 -1.430 0.553 2.092
H16 -1.470 2.143 1.322
H17 -0.483 1.888 2.762
H18 0.909 3.111 -0.366
H19 2.383 2.138 -0.466
H20 1.971 2.969 1.030
H21 0.205 0.636 -1.615
H22 -0.691 -1.020 -2.802
H23 -2.148 -2.960 -1.147

Relaxed positions:
C1 1.723 -0.262 1.659
Si2 0.609 0.930 0.776
C3 -0.830 1.425 1.836
C4 1.553 2.422 0.184
N5 0.029 0.200 -0.725
C6 -0.720 -0.937 -0.724
O7 -1.037 -1.514 0.302
N8 -1.125 -1.388 -1.973
C9 -1.738 -2.643 -2.099
F10 -0.858 -3.582 -2.545
F11 -2.708 -2.583 -3.042
H12 2.099 0.180 2.584
H13 2.580 -0.533 1.043
H14 1.179 -1.172 1.911
H15 -1.430 0.553 2.092
H16 -1.470 2.143 1.322
H17 -0.483 1.888 2.762
H18 0.909 3.111 -0.366
H19 2.383 2.138 -0.466
H20 1.971 2.969 1.030
H21 0.205 0.636 -1.615
H22 -0.691 -1.020 -2.802
H23 -2.148 -2.960 -1.147

Forces:
C1 -3.623 -5.400 1.419
Si2 -0.495 1.588 -0.929
C3 0.076 -0.193 0.116
C4 -0.453 0.404 -0.357
N5 0.078 -0.132 0.187
C6 -0.041 -0.066 0.038
O7 0.015 0.032 -0.038
N8 0.001 -0.016 -0.004
C9 -0.024 -0.007 0.003
F10 -0.004 0.015 0.000
F11 0.011 0.003 0.006
H12 0.984 0.934 1.666
H13 1.868 -0.310 -1.096
H14 1.465 3.082 -0.964
H15 -0.023 0.009 0.021
H16 0.053 -0.021 -0.042
H17 -0.005 -0.007 -0.017
H18 0.102 0.140 -0.057
H19 -0.021 -0.035 0.024
H20 -0.021 -0.051 0.017
H21 0.044 0.029 0.016
H22 0.006 0.002 -0.001
H23 0.008 0.000 -0.008

Work:
C1 1.084
Si2 0.000
C3 0.000
C4 0.000
N5 0.000
C6 0.000
O7 0.000
N8 0.000
C9 0.000
F10 0.000
F11 0.000
H12 0.000
H13 0.000
H14 0.000
H15 0.000
H16 0.000
H17 0.000
H18 0.000
H19 0.000
H20 0.000
H21 0.000
H22 0.000
H23 0.000

Sum of the work: 1.084 eV. Energy above the relaxed shape: 1.498 eV